## Calculated vibrations (isolated molecules, harmonic)

### C=CN(C)C[N+](=O)[O-], C4H8N2O2

Vibrational wavenumbers, cm⁻¹: 42, 100, 153, 164, 188, 311, 333, 395, 480, 552, 580, 693, 712, 839, 856, 876, 992, 1012, 1091, 1127, 1154, 1226, 1331, 1344, 1354, 1397, 1410, 1459, 1466, 1492, 1500, 1534, 1622, 1692, 3036, 3097, 3110, 3133, 3166, 3171, 3188, 3266
Zero-point energy: 81.0 kcal/mol
Entropy at 298.15 K (vibrations below 60 cm^-1 counted as 60): 379.5 J/(mol K)
Rotational constants (GHz): 2.956, 1.732, 1.369

### C=CN(C)C[SiH3], C4H11NSi

Vibrational wavenumbers, cm⁻¹: 55, 98, 144, 209, 241, 301, 324, 407, 493, 522, 611, 705, 741, 808, 817, 866, 933, 960, 969, 991, 1028, 1102, 1151, 1190, 1276, 1288, 1336, 1403, 1445, 1451, 1479, 1494, 1524, 1679, 2246, 2253, 2261, 2979, 3026, 3079, 3082, 3130, 3164, 3178, 3268
Zero-point energy: 88.2 kcal/mol
Entropy at 298.15 K (vibrations below 60 cm^-1 counted as 60): 373.8 J/(mol K)
Rotational constants (GHz): 4.638, 1.680, 1.521

### C=CN(C)Cc1ccc(C(F)(F)F)cc1, C11H12F3N

Vibrational wavenumbers, cm⁻¹: 5, 27, 49, 57, 116, 154, 192, 236, 239, 264, 306, 336, 351, 389, 408, 414, 428, 502, 583, 593, 608, 643, 648, 708, 740, 771, 824, 830, 850, 858, 863, 971, 991, 996, 1001, 1032, 1038, 1090, 1104, 1126, 1150, 1176, 1200, 1205, 1230, 1237, 1284, 1313, 1336, 1340, 1358, 1377, 1410, 1443, 1449, 1474, 1494, 1500, 1522, 1559, 1631, 1669, 1684, 2968, 2981, 3065, 3091, 3137, 3167, 3179, 3179, 3194, 3208, 3213, 3268
Zero-point energy: 133.0 kcal/mol
Entropy at 298.15 K (vibrations below 60 cm^-1 counted as 60): 497.1 J/(mol K)
Rotational constants (GHz): 1.899, 0.227, 0.220